**Conformers of CO[C@@H]1[C@H](OC(=O)n2cncc2[Si](C)(C)CN)CC[C@H]1P(C)C (calculated, gas phase, atoms numbered as in the SMILES, hydrogens last, ±0.4 kJ/mol)**

conformer	shape	ΔE (kJ/mol)
1	C1-O2-C3-C4 -66°; C3-C4-O5-C6 167°; C4-O5-C6-O7 0°; O5-C6-N8-C9 3°; C11-C12-Si13-C14 -1°	0.00
2	C1-O2-C3-C4 -164°; C3-C4-O5-C6 62°; C4-O5-C6-O7 7°; O5-C6-N8-C9 0°; C11-C12-Si13-C14 -115°	0.63
3	C1-O2-C3-C4 -166°; C3-C4-O5-C6 61°; C4-O5-C6-O7 9°; O5-C6-N8-C9 3°; C11-C12-Si13-C14 117°	2.92
4	C1-O2-C3-C4 -99°; C3-C4-O5-C6 82°; C4-O5-C6-O7 1°; O5-C6-N8-C9 -5°; C11-C12-Si13-C14 -7°; hydrogen bond N17-H···O7 2.22 Å	3.08
5	C1-O2-C3-C4 -166°; C3-C4-O5-C6 60°; C4-O5-C6-O7 9°; O5-C6-N8-C9 0°; C11-C12-Si13-C14 -118°	3.87